**Calculated conformers (gas phase, atoms numbered as in the SMILES, hydrogens last, from a machine-learned potential, ±0.4 kJ/mol)**

Nc1ccc(/C=C/C=C\C=C/B(O)O)cc1

conformer: shape, relative energy (kJ/mol)
1: H17-N1-C2-C3 157°; C4-C5-C6-C7 176°; C6-C7-C8-C9 -180°; C8-C9-C10-C11 179°; C10-C11-B12-O13 0°, 0.0
2: H17-N1-C2-C3 -156°; C4-C5-C6-C7 -178°; C6-C7-C8-C9 -179°; C8-C9-C10-C11 -173°; C10-C11-B12-O13 -149°, 2.7

Nc1ccc(/C=C/C=C\C=C\B(O)O)cc1

1: H17-N1-C2-C3 -157°; C4-C5-C6-C7 -1°; C6-C7-C8-C9 180°; C8-C9-C10-C11 179°; C10-C11-B12-O13 -1°, 0.0
2: H17-N1-C2-C3 -158°; C4-C5-C6-C7 -2°; C6-C7-C8-C9 -180°; C8-C9-C10-C11 180°; C10-C11-B12-O13 -1°, 2.9
3: H17-N1-C2-C3 -157°; C4-C5-C6-C7 -2°; C6-C7-C8-C9 180°; C8-C9-C10-C11 180°; C10-C11-B12-O13 -1°, 11.1

Nc1ccc(/C=C/C=C/C=C/Br)cc1

1: H15-N1-C2-C3 -158°; C4-C5-C6-C7 0°; C6-C7-C8-C9 180°; C8-C9-C10-C11 180°, 0.0
2: H15-N1-C2-C3 -157°; C4-C5-C6-C7 178°; C6-C7-C8-C9 179°; C8-C9-C10-C11 -30°, 13.1
3: H15-N1-C2-C3 157°; C4-C5-C6-C7 -9°; C6-C7-C8-C9 -25°; C8-C9-C10-C11 179°, 14.0
4: H15-N1-C2-C3 -156°; C4-C5-C6-C7 169°; C6-C7-C8-C9 -29°; C8-C9-C10-C11 -33°, 26.1
5: H15-N1-C2-C3 -157°; C4-C5-C6-C7 -13°; C6-C7-C8-C9 -27°; C8-C9-C10-C11 33°, 28.8

Nc1ccc(/C=C/C=C\C=C\Br)cc1

1: H15-N1-C2-C3 -26°; C4-C5-C6-C7 179°; C6-C7-C8-C9 180°; C8-C9-C10-C11 -180°, 0.0
2: H15-N1-C2-C3 157°; C4-C5-C6-C7 -3°; C6-C7-C8-C9 175°; C8-C9-C10-C11 -41°, 12.0
3: H15-N1-C2-C3 26°; C4-C5-C6-C7 170°; C6-C7-C8-C9 -39°; C8-C9-C10-C11 173°, 13.8
4: H15-N1-C2-C3 -25°; C4-C5-C6-C7 169°; C6-C7-C8-C9 -39°; C8-C9-C10-C11 172°, 13.9
5: H15-N1-C2-C3 26°; C4-C5-C6-C7 4°; C6-C7-C8-C9 39°; C8-C9-C10-C11 -171°, 14.0

Nc1ccc(/C=C/C=C/C=C/CF)cc1

1: H16-N1-C2-C3 -26°; C4-C5-C6-C7 179°; C6-C7-C8-C9 179°; C8-C9-C10-C11 179°; C10-C11-C12-F13 -119°, 0.0
2: H16-N1-C2-C3 -25°; C4-C5-C6-C7 179°; C6-C7-C8-C9 179°; C8-C9-C10-C11 -26°; C10-C11-C12-F13 -118°, 13.4
3: H16-N1-C2-C3 -26°; C4-C5-C6-C7 171°; C6-C7-C8-C9 -24°; C8-C9-C10-C11 180°; C10-C11-C12-F13 -119°, 13.9
4: H16-N1-C2-C3 157°; C4-C5-C6-C7 -11°; C6-C7-C8-C9 -29°; C8-C9-C10-C11 -29°; C10-C11-C12-F13 122°, 26.1

Nc1ccc(/C=C/C=C/C=C\CF)cc1

1: H16-N1-C2-C3 156°; C4-C5-C6-C7 -5°; C6-C7-C8-C9 180°; C8-C9-C10-C11 -179°; C10-C11-C12-F13 -121°, 0.0
2: H16-N1-C2-C3 -27°; C4-C5-C6-C7 -2°; C6-C7-C8-C9 -180°; C8-C9-C10-C11 -180°; C10-C11-C12-F13 1°, 4.5
3: H16-N1-C2-C3 156°; C4-C5-C6-C7 -179°; C6-C7-C8-C9 -178°; C8-C9-C10-C11 34°; C10-C11-C12-F13 145°, 9.6
4: H16-N1-C2-C3 156°; C4-C5-C6-C7 169°; C6-C7-C8-C9 -26°; C8-C9-C10-C11 179°; C10-C11-C12-F13 125°, 13.7
5: H16-N1-C2-C3 27°; C4-C5-C6-C7 -11°; C6-C7-C8-C9 -25°; C8-C9-C10-C11 -179°; C10-C11-C12-F13 -121°, 14.1